Conformers, calculated (isolated molecules, atoms numbered as in the SMILES, hydrogens last, machine-learned potential, ±0.1 kcal/mol)

CCO[C@H]1OCC[C@@H](C(=O)c2nc[nH]n2)[C@H]1NC

conformer: shape | energy above the lowest (kcal/mol)
1: C1-C2-O3-C4 174°; C2-O3-C4-O5 65°; C7-C8-C9-O10 0°; C8-C9-C11-N12 -168°; C8-C16-N17-C18 -148°; O3 on C4 equatorial; C9 on C8 equatorial; N17 on C16 axial | 0.00
2: C1-C2-O3-C4 -102°; C2-O3-C4-O5 63°; C7-C8-C9-O10 1°; C8-C9-C11-N12 17°; C8-C16-N17-C18 -148°; O3 on C4 equatorial; C9 on C8 equatorial; N17 on C16 axial | 0.65
3: C1-C2-O3-C4 82°; C2-O3-C4-O5 68°; C7-C8-C9-O10 0°; C8-C9-C11-N12 -165°; C8-C16-N17-C18 -147°; O3 on C4 equatorial; C9 on C8 equatorial; N17 on C16 axial | 1.21
4: C1-C2-O3-C4 61°; C2-O3-C4-O5 58°; C7-C8-C9-O10 11°; C8-C9-C11-N12 11°; C8-C16-N17-C18 66°; O3 on C4 equatorial; C9 on C8 equatorial; N17 on C16 axial | 2.77
5: C1-C2-O3-C4 175°; C2-O3-C4-O5 66°; C7-C8-C9-O10 110°; C8-C9-C11-N12 -11°; C8-C16-N17-C18 -171°; O3 on C4 equatorial; C9 on C8 equatorial; N17 on C16 axial; hydrogen bond N17-H···O10 2.10 Å | 2.99

CCO[C@H]1OCC[C@@H](C(=O)c2nc[nH]n2)[C@@H]1NC

1: C1-C2-O3-C4 175°; C2-O3-C4-O5 66°; C7-C8-C9-O10 49°; C8-C9-C11-N12 -175°; C8-C16-N17-C18 -75°; O3 on C4 equatorial; C9 on C8 equatorial; N17 on C16 equatorial | 0.00
2: C1-C2-O3-C4 -101°; C2-O3-C4-O5 66°; C7-C8-C9-O10 49°; C8-C9-C11-N12 -174°; C8-C16-N17-C18 -76°; O3 on C4 equatorial; C9 on C8 equatorial; N17 on C16 equatorial | 1.14
3: C1-C2-O3-C4 -104°; C2-O3-C4-O5 67°; C7-C8-C9-O10 99°; C8-C9-C11-N12 173°; C8-C16-N17-C18 150°; O3 on C4 equatorial; C9 on C8 equatorial; N17 on C16 equatorial | 1.72
4: C1-C2-O3-C4 175°; C2-O3-C4-O5 64°; C7-C8-C9-O10 93°; C8-C9-C11-N12 0°; C8-C16-N17-C18 165° | 2.44
5: C1-C2-O3-C4 -178°; C2-O3-C4-O5 64°; C7-C8-C9-O10 109°; C8-C9-C11-N12 -6°; C8-C16-N17-C18 162° | 2.48